## Electron affinities of radicals (calculated, isolated molecules, 298.15 K, ±0.02 eV)

radical,anion,electron affinity (eV)
N#C[C](O)C(=O)OCC(N)=O,N#C[C-](O)C(=O)OCC(N)=O,2.708
N#CC([O])C(=O)OCC(N)=O,N#CC([O-])C(=O)OCC(N)=O,4.124
N#CC(O)C(=O)O[CH]C(N)=O,N#CC(O)C(=O)O[CH-]C(N)=O,2.414
N#CC(O)C(=O)OCC([NH])=O,N#CC(O)C(=O)OCC([NH-])=O,3.785
N#C[C](O)C(=O)OCCc1ccccc1,N#C[C-](O)C(=O)OCCc1ccccc1,2.346
N#CC([O])C(=O)OCCc1ccccc1,N#CC([O-])C(=O)OCCc1ccccc1,3.517
N#C[C](O)C(=O)OCF,N#C[C-](O)C(=O)OCF,2.712
N#CC([O])C(=O)OCF,N#CC([O-])C(=O)OCF,3.574
N#C[C](O)C(=O)OCN,N#C[C-](O)C(=O)OCN,2.263
N#CC([O])C(=O)OCN,N#CC([O-])C(=O)OCN,3.295
N#C[C](O)C(=O)OCO,N#C[C-](O)C(=O)OCO,2.675
N#CC([O])C(=O)OCO,N#CC([O-])C(=O)OCO,4.040
N#C[C](O)C(=O)OC[N+](=O)[O-],N#C[C-](O)C(=O)OC[N+](=O)[O-],2.844
N#CC([O])C(=O)OC[N+](=O)[O-],N#CC([O-])C(=O)OC[N+](=O)[O-],3.852